## Conformers of CC[C@H]1C[C@@H]2CCCN[C@]2([C@H](O)C2CCCCC2)N1 (calculated, isolated molecules, atoms numbered as in the SMILES, hydrogens last, machine-learned potential, ±0.4 kJ/mol)

conformer: shape | energy above the lowest (kJ/mol)
1: C1-C2-C3-C4 -55°; N9-C10-C11-O12 -51°; C10-C11-O12-H37 34°; C10-C11-C13-C14 -140°; hydrogen bond O12-H···N9 2.09 Å | 0.0
2: C1-C2-C3-C4 -61°; N9-C10-C11-O12 -175°; C10-C11-O12-H37 47°; C10-C11-C13-C14 134°; hydrogen bond O12-H···N19 2.13 Å | 7.6
3: C1-C2-C3-C4 73°; N9-C10-C11-O12 -45°; C10-C11-O12-H37 29°; C10-C11-C13-C14 76°; hydrogen bond O12-H···N9 1.97 Å | 7.6
4: C1-C2-C3-C4 66°; N9-C10-C11-O12 -178°; C10-C11-O12-H37 50°; C10-C11-C13-C14 62°; hydrogen bond O12-H···N19 2.18 Å | 12.2
5: C1-C2-C3-C4 65°; N9-C10-C11-O12 -57°; C10-C11-O12-H37 40°; C10-C11-C13-C14 -163°; hydrogen bond O12-H···N9 2.12 Å | 13.4